Bond dissociation enthalpies, calculated (gas phase, 298.15 K, ±0.5 kcal/mol)

CC(C)(C)COC(=O)C(O)C#N:

| bond | radicals formed | bond dissociation enthalpy (kcal/mol) |
| --- | --- | --- |
| C-C | [CH3] + C[C](C)COC(=O)C(O)C#N | 87.2 |
| C-C | C[C](C)C + [CH2]OC(=O)C(O)C#N | 89.8 |
| C-O | [CH2]C(C)(C)C + N#CC(O)C([O])=O | 97.3 |
| C-O | CC(C)(C)C[O] + N#CC(O)[C]=O | 103.4 |
| C-C | CC(C)(C)CO[C]=O + N#C[CH]O | 78.4 |
| C-O | CC(C)(C)COC(=O)[CH]C#N + [OH] | 82.6 |
| C-C | CC(C)(C)COC(=O)[CH]O + [C]#N | 99.2 |
| C-H | [CH2]C(C)(C)COC(=O)C(O)C#N + [H] | 102.3 |
| C-H | CC(C)(C)[CH]OC(=O)C(O)C#N + [H] | 99.8 |
| C-H | CC(C)(C)COC(=O)[C](O)C#N + [H] | 78.8 |
| O-H | CC(C)(C)COC(=O)C([O])C#N + [H] | 112.3 |

CCCN(C)C(=O)CC(F)(F)F:

| bond | radicals formed | bond dissociation enthalpy (kcal/mol) |
| --- | --- | --- |
| C-C | [CH3] + [CH2]CN(C)C(=O)CC(F)(F)F | 90.6 |
| C-C | [CH2]C + [CH2]N(C)C(=O)CC(F)(F)F | 82.1 |
| C-N | [CH2]CC + C[N]C(=O)CC(F)(F)F | 90.0 |
| C-N | CCC[N]C(=O)CC(F)(F)F + [CH3] | 89.2 |
| C-N | CCC[N]C + O=[C]CC(F)(F)F | 91.3 |
| C-C | CCCN(C)[C]=O + [CH2]C(F)(F)F | 84.9 |
| C-C | [CH2]C(=O)N(C)CCC + F[C](F)F | 94.8 |
| C-F | CCCN(C)C(=O)C[C](F)F + [F] | 126.8 |
| C-H | [CH2]CCN(C)C(=O)CC(F)(F)F + [H] | 101.5 |
| C-H | C[CH]CN(C)C(=O)CC(F)(F)F + [H] | 98.6 |
| C-H | CC[CH]N(C)C(=O)CC(F)(F)F + [H] | 94.3 |
| C-H | [CH2]N(CCC)C(=O)CC(F)(F)F + [H] | 92.6 |
| C-H | CCCN(C)C(=O)[CH]C(F)(F)F + [H] | 100.2 |

CC(=O)NCc1ccc(C(F)(F)F)cc1:

| bond | radicals formed | bond dissociation enthalpy (kcal/mol) |
| --- | --- | --- |
| C-C | [CH3] + O=[C]NCc1ccc(C(F)(F)F)cc1 | 89.0 |
| C-N | C[C]=O + [NH]Cc1ccc(C(F)(F)F)cc1 | 96.5 |
| C-N | CC([NH])=O + [CH2]c1ccc(C(F)(F)F)cc1 | 83.2 |
| C-C | [CH2]NC(C)=O + FC(F)(F)c1cc[c]cc1 | 96.8 |
| C-C | CC(=O)NCc1cc[c]cc1 + F[C](F)F | 110.8 |
| C-F | CC(=O)NCc1ccc([C](F)F)cc1 + [F] | 119.3 |
| C-H | [CH2]C(=O)NCc1ccc(C(F)(F)F)cc1 + [H] | 98.5 |
| N-H | CC(=O)[N]Cc1ccc(C(F)(F)F)cc1 + [H] | 108.0 |
| C-H | CC(=O)N[CH]c1ccc(C(F)(F)F)cc1 + [H] | 82.2 |
| C-H | CC(=O)NCc1[c]cc(C(F)(F)F)cc1 + [H] | 113.0 |
| C-H | CC(=O)NCc1c[c]c(C(F)(F)F)cc1 + [H] | 114.0 |